Bond dissociation enthalpy by substituent (computed, gas phase, 298.15 K, from a machine-learned potential, ±0.03 eV)

| substituent | molecule | product | bond dissociation enthalpy (eV) |
| --- | --- | --- | --- |
| methylthio | C#CCOC(=O)c1cccc(SC)c1 | C#CC[O] + CSc1cccc([C]=O)c1 | 4.356 |
| hydroxy | C#CCOC(=O)c1cccc(O)c1 | C#CC[O] + O=[C]c1cccc(O)c1 | 4.360 |
| acetyl | C#CCOC(=O)c1cccc(C(C)=O)c1 | C#CC[O] + CC(=O)c1cccc([C]=O)c1 | 4.374 |
| mercapto | C#CCOC(=O)c1cccc(S)c1 | C#CC[O] + O=[C]c1cccc(S)c1 | 4.362 |
| methoxycarbonyl | C#CCOC(=O)c1cccc(C(=O)OC)c1 | C#CC[O] + COC(=O)c1cccc([C]=O)c1 | 4.367 |
| ethynyl | C#CCOC(=O)c1cccc(C#C)c1 | C#CC[O] + C#Cc1cccc([C]=O)c1 | 4.366 |
| hydroxymethyl | C#CCOC(=O)c1cccc(CO)c1 | C#CC[O] + O=[C]c1cccc(CO)c1 | 4.359 |
| acetamido | C#CCOC(=O)c1cccc(NC(C)=O)c1 | C#CC[O] + CC(=O)Nc1cccc([C]=O)c1 | 4.366 |
| bromo | C#CCOC(=O)c1cccc(Br)c1 | C#CC[O] + O=[C]c1cccc(Br)c1 | 4.370 |
| phenyl | C#CCOC(=O)c1cccc(-c2ccccc2)c1 | C#CC[O] + O=[C]c1cccc(-c2ccccc2)c1 | 4.360 |
| chloro | C#CCOC(=O)c1cccc(Cl)c1 | C#CC[O] + O=[C]c1cccc(Cl)c1 | 4.370 |
| methoxy | C#CCOC(=O)c1cccc(OC)c1 | C#CC[O] + COc1cccc([C]=O)c1 | 4.353 |

| substituent | molecule | product | bond dissociation enthalpy (eV) |
| --- | --- | --- | --- |
| difluoromethyl | N#Cc1ccc(CC(C(=O)O)C(F)F)cc1 | N#Cc1ccc(C[C](C(=O)O)C(F)F)cc1 + [H] | 4.089 |
| 2-thienyl | N#Cc1ccc(CC(C(=O)O)c2cccs2)cc1 | N#Cc1ccc(C[C](C(=O)O)c2cccs2)cc1 + [H] | 3.431 |
| H | N#Cc1ccc(CCC(=O)O)cc1 | N#Cc1ccc(C[CH]C(=O)O)cc1 + [H] | 4.100 |
| cyclopropyl | N#Cc1ccc(CC(C(=O)O)C2CC2)cc1 | N#Cc1ccc(C[C](C(=O)O)C2CC2)cc1 + [H] | 3.858 |
| trifluoromethyl | N#Cc1ccc(CC(C(=O)O)C(F)(F)F)cc1 | N#Cc1ccc(C[C](C(=O)O)C(F)(F)F)cc1 + [H] | 4.168 |
| cyano | N#Cc1ccc(CC(C#N)C(=O)O)cc1 | N#C[C](Cc1ccc(C#N)cc1)C(=O)O + [H] | 3.766 |